Vibrations, calculated (gas phase, harmonic):

C[C@](CN)(O[C@@]1(C(F)(F)F)CCCCOC1)c1ncon1, C12H18F3N3O3

Vibrational wavenumbers, cm⁻¹: 28, 47, 61, 68, 85, 102, 121, 141, 152, 191, 208, 218, 224, 238, 262, 267, 283, 287, 317, 336, 341, 351, 379, 382, 438, 470, 485, 520, 548, 574, 581, 618, 627, 633, 666, 753, 781, 814, 820, 847, 881, 901, 906, 909, 913, 931, 946, 955, 978, 990, 1001, 1033, 1083, 1091, 1101, 1104, 1114, 1144, 1148, 1168, 1175, 1186, 1210, 1225, 1226, 1232, 1245, 1272, 1302, 1310, 1331, 1333, 1351, 1366, 1375, 1378, 1401, 1407, 1416, 1418, 1420, 1444, 1479, 1492, 1494, 1496, 1502, 1507, 1510, 1522, 1534, 1594, 1662, 3002, 3030, 3038, 3057, 3065, 3068, 3074, 3075, 3086, 3098, 3114, 3120, 3133, 3148, 3176, 3274, 3528, 3616
Zero-point energy: 197.4 kcal/mol
Entropy at 298.15 K (vibrations below 60 cm^-1 counted as 60): 598.5 J/(mol K)
Rotational constants (GHz): 0.422, 0.293, 0.212

C[C@H](CN)[C@@H](C)n1nnc(F)n1, C6H12FN5

Vibrational wavenumbers, cm⁻¹: 38, 88, 91, 158, 188, 205, 223, 231, 261, 284, 299, 346, 404, 453, 498, 533, 544, 676, 728, 750, 757, 813, 877, 924, 936, 1000, 1032, 1045, 1079, 1095, 1104, 1134, 1155, 1194, 1216, 1238, 1272, 1306, 1346, 1365, 1373, 1397, 1415, 1421, 1424, 1429, 1476, 1497, 1503, 1507, 1511, 1522, 1592, 1674, 2981, 3040, 3045, 3056, 3083, 3104, 3118, 3129, 3135, 3153, 3507, 3595
Zero-point energy: 125.2 kcal/mol
Entropy at 298.15 K (vibrations below 60 cm^-1 counted as 60): 445.9 J/(mol K)
Rotational constants (GHz): 1.404, 0.678, 0.593

C[C@@H](CN)[C@@H](C)n1nnc(F)n1, C6H12FN5

Vibrational wavenumbers, cm⁻¹: 47, 64, 85, 143, 184, 206, 211, 262, 264, 274, 323, 341, 386, 419, 466, 544, 606, 697, 725, 750, 772, 816, 866, 927, 933, 972, 1021, 1043, 1072, 1096, 1106, 1127, 1140, 1187, 1228, 1240, 1261, 1313, 1331, 1376, 1385, 1393, 1408, 1413, 1423, 1428, 1470, 1498, 1505, 1509, 1513, 1520, 1591, 1674, 3000, 3036, 3046, 3058, 3084, 3102, 3120, 3132, 3138, 3155, 3510, 3598
Zero-point energy: 125.1 kcal/mol
Entropy at 298.15 K (vibrations below 60 cm^-1 counted as 60): 449.8 J/(mol K)
Rotational constants (GHz): 1.614, 0.652, 0.530

C[C@H](CN)[C@@H](CO)[P@](C)n1ncnn1, C7H16N5OP

Vibrational wavenumbers, cm⁻¹: 18, 41, 51, 85, 130, 151, 164, 187, 206, 224, 258, 267, 276, 289, 297, 329, 370, 411, 417, 455, 488, 609, 703, 709, 724, 727, 764, 811, 884, 894, 901, 902, 911, 983, 993, 1007, 1013, 1034, 1047, 1075, 1101, 1125, 1131, 1156, 1165, 1191, 1225, 1240, 1268, 1277, 1295, 1315, 1320, 1330, 1361, 1386, 1404, 1416, 1427, 1455, 1472, 1476, 1478, 1501, 1512, 1515, 1532, 1657, 3007, 3012, 3034, 3034, 3041, 3043, 3074, 3106, 3108, 3128, 3135, 3143, 3292, 3496, 3578, 3637
Zero-point energy: 157.8 kcal/mol
Entropy at 298.15 K (vibrations below 60 cm^-1 counted as 60): 514.8 J/(mol K)
Rotational constants (GHz): 1.078, 0.416, 0.339